Electron affinities of radicals (calculated, isolated molecules, 298.15 K, ±2 kJ/mol)

{"radical": "CS(=O)(=O)c1cccc(O[CH]C(N)=O)c1", "anion": "CS(=O)(=O)c1cccc(O[CH-]C(N)=O)c1", "electron_affinity_kj_per_mol": 185.9}
{"radical": "CS(=O)(=O)c1cccc(O[CH]C#N)c1", "anion": "CS(=O)(=O)c1cccc(O[CH-]C#N)c1", "electron_affinity_kj_per_mol": 202.1}
{"radical": "[CH2]S(=O)(=O)c1cccc(OCC2CC2)c1", "anion": "[CH2-]S(=O)(=O)c1cccc(OCC2CC2)c1", "electron_affinity_kj_per_mol": 228.5}
{"radical": "[CH2]S(=O)(=O)c1cccc(OCCO)c1", "anion": "[CH2-]S(=O)(=O)c1cccc(OCCO)c1", "electron_affinity_kj_per_mol": 233.6}
{"radical": "[CH2]S(=O)(=O)c1cccc(OCF)c1", "anion": "[CH2-]S(=O)(=O)c1cccc(OCF)c1", "electron_affinity_kj_per_mol": 237.3}
{"radical": "[CH2]S(=O)(=O)c1cccc(OCCl)c1", "anion": "[CH2-]S(=O)(=O)c1cccc(OCCl)c1", "electron_affinity_kj_per_mol": 239.2}
{"radical": "[CH2]S(=O)(=O)c1cccc(OCC(N)=O)c1", "anion": "[CH2-]S(=O)(=O)c1cccc(OCC(N)=O)c1", "electron_affinity_kj_per_mol": 246.1}
{"radical": "[CH2]S(=O)(=O)c1cccc(OCC#N)c1", "anion": "[CH2-]S(=O)(=O)c1cccc(OCC#N)c1", "electron_affinity_kj_per_mol": 253.1}
{"radical": "CS(=O)(=O)c1cccc(OCC[O])c1", "anion": "CS(=O)(=O)c1cccc(OCC[O-])c1", "electron_affinity_kj_per_mol": 256.4}
{"radical": "CS(=O)(=O)c1cccc(OCC([NH])=O)c1", "anion": "CS(=O)(=O)c1cccc(OCC([NH-])=O)c1", "electron_affinity_kj_per_mol": 348.0}